Heats of reaction (computed, gas phase, 298.15 K, ±3 kJ/mol)

{"reaction": "CCNCc1cocn1 + O[N+](=O)[O-] (nitric acid) -> CCNCc1coc([N+](=O)[O-])n1 + O (water)", "reaction_enthalpy_kj_per_mol": -82, "gibbs_energy_of_reaction_kj_per_mol": -76, "log10_k": 13.2}
{"reaction": "CCNCc1cocn1 + O[N+](=O)[O-] (nitric acid) -> CCNCc1ncoc1[N+](=O)[O-] + O (water)", "reaction_enthalpy_kj_per_mol": -97, "gibbs_energy_of_reaction_kj_per_mol": -90, "log10_k": 15.7}
{"reaction": "CCNNc1ccsn1 + O[N+](=O)[O-] (nitric acid) -> CCNNc1nscc1[N+](=O)[O-] + O (water)", "reaction_enthalpy_kj_per_mol": -120, "gibbs_energy_of_reaction_kj_per_mol": -114, "log10_k": 19.9}
{"reaction": "CCNNc1ccsn1 + ClCl (chlorine) -> CC(Cl)NNc1ccsn1 + Cl (hydrogen chloride)", "reaction_enthalpy_kj_per_mol": -148, "gibbs_energy_of_reaction_kj_per_mol": -145, "log10_k": 25.3}
{"reaction": "CCNNc1nnns1 + C (methane) -> CC (ethane) + CNNc1nnns1", "reaction_enthalpy_kj_per_mol": 23, "gibbs_energy_of_reaction_kj_per_mol": 19, "log10_k": -3.3}
{"reaction": "CCNNc1nnns1 + ClCl (chlorine) -> CC(Cl)NNc1nnns1 + Cl (hydrogen chloride)", "reaction_enthalpy_kj_per_mol": -143, "gibbs_energy_of_reaction_kj_per_mol": -140, "log10_k": 24.5}